# Bond strengths of CSCOC(=O)NCC(C)=O, calculated (isolated molecules, 298.15 K, machine-learned potential, ±0.02 eV)

bond	radicals formed	bond dissociation enthalpy (eV)
C-S	C[S] + [CH2]OC(=O)NCC(C)=O	3.083
C-S	[CH3] (methyl radical) + CC(=O)CNC(=O)OC[S]	3.141
C-C	[CH2]NC(=O)OCSC + C[C]=O (acetyl radical)	3.360
C-H	CSCOC(=O)N[CH]C(C)=O + [H] (hydrogen atom)	3.482
C-O	[CH2]SC + CC(=O)CNC([O])=O	3.486
C-C	CSCOC(=O)NC[C]=O + [CH3] (methyl radical)	3.719
C-N	CSCOC([NH])=O + [CH2]C(C)=O	3.932
C-H	CS[CH]OC(=O)NCC(C)=O + [H] (hydrogen atom)	4.060
C-H	[CH2]SCOC(=O)NCC(C)=O + [H] (hydrogen atom)	4.101
C-O	CSC[O] + CC(=O)CN[C]=O	4.159
C-H	[CH2]C(=O)CNC(=O)OCSC + [H] (hydrogen atom)	4.170
C-N	CSCO[C]=O + CC(=O)C[NH]	4.397
N-H	CSCOC(=O)[N]CC(C)=O + [H] (hydrogen atom)	4.741